Relaxed molecules: computed positions (pm); atoms in the order of the SMILES, hydrogens last

## C[S@@](=O)CC(N)=O

atom x y z
C1 -13.2 -118.7 -139.1
S2 -119.3 20.2 -98.5
O3 -208.4 -24.4 12.2
C4 8.1 125.7 -24.1
C5 88.0 58.7 86.4
N6 12.7 7.3 186.4
O7 209.5 55.4 83.0
H8 62.7 -85.7 -210.0
H9 32.7 -157.6 -48.5
H10 -77.1 -193.9 -184.6
H11 76.0 157.6 -102.9
H12 -46.9 211.5 14.3
H13 61.0 -46.5 256.3
H14 -85.6 -9.6 169.0

## O=C(O)C[C@@H]1C=C1C1CC1

atom x y z
O1 177.8 123.9 -33.6
C2 125.7 113.1 -141.6
O3 140.8 206.2 -238.4
C4 37.1 0.1 -186.4
C5 31.7 -113.2 -86.7
C6 -89.0 -202.3 -77.5
C7 -73.6 -118.4 20.3
C8 -112.5 -61.1 147.6
C9 -3.5 -10.4 239.5
C10 -92.9 87.2 170.8
H11 197.7 274.6 -201.0
H12 -62.7 41.2 -203.3
H13 73.3 -33.4 -283.8
H14 129.6 -155.1 -64.1
H15 -142.9 -283.0 -123.3
H16 -198.9 -106.0 194.4
H17 97.7 -17.8 202.6
H18 -16.9 -27.4 345.3
H19 -49.6 144.6 90.3
H20 -168.9 137.3 228.6

## CC#C[C@@H](Br)C[N+](=O)[O-]

atom x y z
C1 -130.9 -84.4 -254.1
C2 -63.7 -10.7 -147.8
C3 -7.7 50.8 -60.5
C4 59.3 118.4 48.4
Br5 -14.4 298.2 74.7
C6 42.5 45.9 180.9
N7 105.1 -89.9 171.9
O8 219.2 -94.9 128.7
O9 39.0 -185.0 209.7
H10 -228.0 -40.2 -275.4
H11 -71.5 -83.1 -345.1
H12 -146.1 -188.0 -224.4
H13 164.5 133.9 26.9
H14 -61.9 30.7 205.7
H15 94.7 98.2 260.5

## COC(=O)C[C@@H](C(=O)O)C1CC1

atom x y z
C1 66.9 330.5 -185.3
O2 -28.3 251.3 -113.3
C3 26.1 166.0 -25.4
O4 145.0 154.8 -8.8
C5 -79.6 91.5 51.7
C6 -31.3 -46.5 94.4
C7 -121.0 -101.6 202.3
O8 -237.0 -73.2 217.9
O9 -57.3 -191.3 280.2
C10 -30.8 -144.2 -21.4
C11 59.0 -264.3 -17.1
C12 88.8 -151.9 -112.2
H13 8.4 393.8 -251.0
H14 125.9 390.4 -116.5
H15 133.4 266.5 -242.6
H16 -103.2 152.3 139.4
H17 -170.9 85.1 -7.0
H18 69.9 -39.1 134.2
H19 -123.1 -224.4 342.6
H20 -127.8 -157.9 -67.8
H21 21.3 -357.0 -57.4
H22 122.5 -274.7 69.5
H23 172.1 -87.2 -89.2
H24 70.8 -168.4 -217.3

## F[C@@H](CCl)OC(F)(F)F

atom x y z
F1 156.1 67.3 -76.5
C2 35.8 52.6 -13.4
C3 -63.2 143.4 -81.6
Cl4 -215.2 147.3 9.0
O5 -7.7 -79.5 -29.9
C6 28.9 -166.6 67.0
F7 160.7 -169.9 84.8
F8 -25.6 -135.4 184.5
F9 -12.8 -286.1 31.2
H10 49.2 76.4 92.0
H11 -23.0 244.0 -85.6
H12 -83.2 106.6 -181.8

## CC(=O)O/C=N/CCCO

atom x y z
C1 140.7 207.0 -335.7
C2 171.0 100.9 -235.0
O3 260.5 21.5 -239.6
O4 79.4 106.2 -132.9
C5 92.6 13.7 -32.9
N6 9.0 15.5 60.8
C7 25.0 -85.8 164.4
C8 -102.7 -167.2 180.2
C9 -224.0 -82.4 215.7
O10 -269.9 -3.0 108.3
H11 41.9 189.5 -377.8
H12 215.8 205.0 -413.8
H13 138.9 304.3 -286.9
H14 176.4 -54.5 -44.3
H15 110.1 -151.6 143.8
H16 45.1 -33.3 258.0
H17 -123.4 -222.1 88.1
H18 -86.3 -240.6 259.5
H19 -200.2 -20.2 302.9
H20 -307.0 -147.1 243.4
H21 -192.9 44.1 74.2